# Geometry (computed, isolated molecules, Å, at the energy minimum)

## CC(C)[C@](O)(C#N)CCN, C7H14N2O

24
CC(C)[C@](O)(C#N)CCN
H 0.03 1.42 1.18
H -1.44 0.46 1.16
H -1.56 -0.18 -1.41
O -0.93 -0.85 -1.09
H 2.17 -1.43 2.14
H -1.69 2.83 0.32
C 0.66 -1.22 0.64
H 2.08 -2.00 -0.79
H -0.17 -1.61 1.24
H 2.51 -0.15 0.98
H 0.50 -2.79 -0.85
H -2.69 2.12 -1.88
C -0.00 -0.17 -0.27
C -0.69 0.94 0.53
C -1.34 2.02 -0.33
N -2.41 1.46 -1.16
N 1.85 0.98 -1.78
C 1.25 -2.36 -0.19
H -0.59 2.45 -1.00
C 1.72 -0.63 1.56
C 1.04 0.46 -1.13
H 1.31 0.10 2.26
H -3.23 1.27 -0.60
H 1.62 -3.14 0.47

Rotational constants (GHz): 1.932, 0.926, 0.883

## CC(C)[C@](O)(C#N)CN(C)C, C8H16N2O

27
CC(C)[C@](O)(C#N)CN(C)C
C 2.13 -2.21 0.64
O -1.19 -1.08 -0.88
H 0.05 3.22 -1.62
C 0.41 -1.63 2.20
N 0.81 -1.61 0.80
H 2.90 -1.65 1.17
C -1.98 1.47 -1.91
H 2.11 -3.22 1.04
C -0.64 0.07 -0.30
H 1.10 -1.03 2.82
H 1.10 2.31 -0.54
H -0.49 2.85 0.01
N -2.16 0.93 1.69
C -0.59 1.18 -1.36
H -1.91 2.16 -2.75
C -1.50 0.53 0.83
H -2.46 0.55 -2.26
H 0.42 -2.65 2.56
C 0.06 2.46 -0.84
C 0.78 -0.27 0.23
H 0.03 0.76 -2.16
H -2.61 1.92 -1.15
H -0.59 -1.23 2.32
H 1.43 -0.26 -0.64
H 1.13 0.49 0.94
H -0.74 -1.81 -0.42
H 2.39 -2.26 -0.41

Rotational constants (GHz): 1.680, 0.749, 0.670

## CC(C)[C@](O)(C#N)CS(C)(=O)=O, C7H13NO3S

25
CC(C)[C@](O)(C#N)CS(C)(=O)=O
O -2.15 1.12 1.80
C -0.10 -0.51 0.34
H 0.87 0.97 1.56
C 0.22 0.95 0.68
H 2.85 -1.29 -1.36
C 1.97 -0.68 -1.16
S -1.17 1.97 1.17
H 1.80 -1.19 0.93
H 0.37 -3.19 0.60
H -1.42 -0.61 1.75
C 1.20 -1.28 0.02
H -1.13 3.19 -0.84
C 0.91 -2.75 -0.23
H -2.71 3.20 -0.01
H 0.30 -2.87 -1.13
C -1.87 2.58 -0.33
H 1.36 -0.67 -2.06
O -0.63 3.08 1.89
C -0.99 -0.56 -0.85
H 1.84 -3.29 -0.38
N -1.67 -0.57 -1.78
H -2.21 1.76 -0.94
H 2.32 0.33 -0.96
H 0.72 1.47 -0.13
O -0.69 -1.16 1.43

Rotational constants (GHz): 1.450, 0.549, 0.530

## CC(C)[C@](O)(C#N)Cc1ccccc1, C12H15NO

29
CC(C)[C@](O)(C#N)Cc1ccccc1
N 1.61 -0.30 -2.25
C 1.22 3.14 -0.91
C -0.49 -1.45 2.04
C -0.14 -2.68 2.61
H -1.51 -0.10 -0.85
H -0.52 1.89 -2.72
H -0.07 -2.77 3.68
C 0.10 -3.77 1.79
H 1.76 2.76 -1.79
H 1.28 0.07 1.23
C -0.01 -3.64 0.40
C -0.60 -1.31 0.66
H -1.53 0.62 0.76
C -0.93 0.03 0.06
O 1.16 0.96 0.88
H 0.18 -4.49 -0.24
H -1.16 3.41 -2.12
C -0.03 2.31 -0.65
H -1.93 1.90 -1.66
H 0.37 -4.72 2.22
H -0.54 2.71 0.22
C -0.97 2.37 -1.86
H -0.70 -0.60 2.69
H 0.95 4.17 -1.11
C -0.35 -2.41 -0.15
C 1.06 0.22 -1.37
H 1.90 3.11 -0.06
H -0.43 -2.31 -1.23
C 0.32 0.87 -0.26

Rotational constants (GHz): 1.491, 0.415, 0.386